## Enthalpies of isomers (computed, isolated molecules, 298.15 K, ±1.1 kJ/mol)

### C16H20F2N4OS

| isomer | enthalpy above the lowest of these (kJ/mol) |
| --- | --- |
| N#CN(N)[C@H](Sc1ccccn1)[C@H]1CC[C@@]2(C(F)F)CCC[C@@H]2O1 | 37.0 |
| N#CN(N)[C@H](Sc1ccccn1)[C@H]1CC[C@]2(C(F)F)CCC[C@@H]2O1 | 16.6 |
| N#CN(N)[C@H](Sc1ccccn1)[C@H]1CC[C@@]2(C(F)F)CCC[C@H]2O1 | 2.9 |
| N#CN(N)[C@H](Sc1ccccn1)[C@@H]1CC[C@]2(C(F)F)CCC[C@@H]2O1 | 0.0 |

### C13H19FN4SSi

| isomer | enthalpy above the lowest of these (kJ/mol) |
| --- | --- |
| CN(C)[C@H](F)[Si@](C)(CSc1ccccc1)c1nc[nH]n1 | 1.3 |
| CN(C)[C@H](F)[Si@@](C)(CSc1ccccc1)c1nc[nH]n1 | 0.0 |

### C12H13FO

| isomer | enthalpy above the lowest of these (kJ/mol) |
| --- | --- |
| CC(=O)C[C@H]1C[C@@H]1c1ccc(F)cc1 | 1.8 |
| CC(=O)C[C@H]1C[C@H]1c1ccc(F)cc1 | 0.0 |

### C13H16O

| isomer | enthalpy above the lowest of these (kJ/mol) |
| --- | --- |
| c1ccc([C@H]2CO[C@@H](C3CC3)C2)cc1 | 0.1 |
| c1ccc([C@H]2CO[C@H](C3CC3)C2)cc1 | 0.0 |